## Bond dissociation enthalpy by substituent (calculated, isolated molecules, 298.15 K, ±0.5 kcal/mol)

substituent: molecule | product | bond dissociation enthalpy (kcal/mol)
cyano: N#CC1CN(F)CCO1 | N#CC1[CH]N(F)CCO1 + [H] | 98.2
acetamido: CC(=O)NC1CN(F)CCO1 | CC(=O)NC1[CH]N(F)CCO1 + [H] | 96.8
carboxy: O=C(O)C1CN(F)CCO1 | O=C(O)C1[CH]N(F)CCO1 + [H] | 97.7
formyl: O=CC1CN(F)CCO1 | O=CC1[CH]N(F)CCO1 + [H] | 97.3
dimethylamino: CN(C)C1CN(F)CCO1 | CN(C)C1[CH]N(F)CCO1 + [H] | 99.2
methyl: CC1CN(F)CCO1 | CC1[CH]N(F)CCO1 + [H] | 97.4
isopropyl: CC(C)C1CN(F)CCO1 | CC(C)C1[CH]N(F)CCO1 + [H] | 97.0
acetyl: CC(=O)C1CN(F)CCO1 | CC(=O)C1[CH]N(F)CCO1 + [H] | 97.1